**Reaction thermochemistry, calculated (gas phase, 298.15 K, ±3 kJ/mol)**

reaction,type,ΔH (kJ/mol),Gibbs energy of reaction (kJ/mol)
ON=CCc1cccc(O)c1 + ClCl -> ON=CCc1cccc(O)c1Cl + Cl,chlorination of the aromatic ring,-127,-123
ON=CCc1cccc(O)c1 + C -> C=NO + CCc1cccc(O)c1,exchange of groups with methane,29,21
ON=CCc1nn[nH]n1 + [H][H] -> ONCCc1nn[nH]n1,hydrogenation of the C=N bond,-66,-28
ON=CCc1nn[nH]n1 + ClCl -> ON=CC(Cl)c1nn[nH]n1 + Cl,chlorination of a saturated carbon,-104,-102